# Conformers, computed (gas phase, atoms numbered as in the SMILES, hydrogens last, from a machine-learned potential, ±0.1 kcal/mol)

## COCCC[C@H](Br)[Si](C)(C)C

conformer: shape | ΔE (kcal/mol)
1: C1-O2-C3-C4 -180°; O2-C3-C4-C5 -54°; C3-C4-C5-C6 -53°; C4-C5-C6-Br7 -59°; C5-C6-Si8-C9 59° | 0.00
2: C1-O2-C3-C4 179°; O2-C3-C4-C5 60°; C3-C4-C5-C6 -180°; C4-C5-C6-Br7 -65°; C5-C6-Si8-C9 -61° | 0.39
3: C1-O2-C3-C4 -67°; O2-C3-C4-C5 -55°; C3-C4-C5-C6 177°; C4-C5-C6-Br7 -65°; C5-C6-Si8-C9 -178° | 1.48
4: C1-O2-C3-C4 -177°; O2-C3-C4-C5 -173°; C3-C4-C5-C6 -56°; C4-C5-C6-Br7 -58°; C5-C6-Si8-C9 -179° | 1.64

## O/C=C/C=C\[SiH3]

1: H7-O1-C2-C3 0°; C2-C3-C4-C5 179° | 0.00
2: H7-O1-C2-C3 180°; C2-C3-C4-C5 180° | 1.21
3: H7-O1-C2-C3 -4°; C2-C3-C4-C5 -39° | 3.07
4: H7-O1-C2-C3 174°; C2-C3-C4-C5 -39° | 3.88